Calculated conformers of COc1cc([N+](=O)[O-])on1 (isolated molecules, atoms numbered as in the SMILES, hydrogens last, ±0.1 kcal/mol):

conformer,shape,energy above the lowest (kcal/mol)
1,C1-O2-C3-C4 -180°; C4-C5-N6-O7 0°,0.00
2,C1-O2-C3-C4 1°; C4-C5-N6-O7 1°,3.88

14
COc1cc([N+](=O)[O-])on1 conformer 1, 0.00 kcal/mol
C 2.146 0.623 -1.699
O 0.820 1.020 -1.327
C 0.263 0.278 -0.380
C -1.047 0.492 0.134
C -1.134 -0.497 1.045
N -2.223 -0.842 1.928
O -3.218 -0.138 1.836
O -2.063 -1.787 2.678
O -0.041 -1.248 1.117
N 0.872 -0.741 0.185
H 2.452 1.321 -2.468
H 2.138 -0.395 -2.081
H 2.809 0.680 -0.839
H -1.775 1.234 -0.128

14
COc1cc([N+](=O)[O-])on1 conformer 2, 3.88 kcal/mol
C 1.340 1.367 1.692
O 0.502 0.254 1.989
C -0.101 -0.297 0.939
C -0.009 0.051 -0.439
C -0.836 -0.860 -0.996
N -1.189 -1.053 -2.381
O -0.649 -0.292 -3.172
O -1.980 -1.939 -2.645
O -1.383 -1.678 -0.110
N -0.907 -1.315 1.150
H 0.762 2.176 1.246
H 2.150 1.074 1.024
H 1.749 1.691 2.641
H 0.551 0.819 -0.936